## Calculated deprotonation enthalpies (isolated molecules, 298.15 K, machine-learned potential, ±0.6 kcal/mol)

### CC(C)(C)CC(=O)Nc1cccc(C(N)=O)c1

{"ion_formed": "CC(C)(C)CC(=O)[N-]c1cccc(C(N)=O)c1", "atom": "N", "deprotonation_enthalpy_kcal_per_mol": 340.3}
{"ion_formed": "CC(C)(C)CC(=O)Nc1cccc(C([NH-])=O)c1", "atom": "N", "deprotonation_enthalpy_kcal_per_mol": 351.0}
{"ion_formed": "CC(C)(C)[CH-]C(=O)Nc1cccc(C(N)=O)c1", "atom": "C", "deprotonation_enthalpy_kcal_per_mol": 358.4}

### CC(C)(C)CC(=O)Nc1cccc(C2CC2)c1

{"ion_formed": "CC(C)(C)CC(=O)[N-]c1cccc(C2CC2)c1", "atom": "N", "deprotonation_enthalpy_kcal_per_mol": 347.1}
{"ion_formed": "CC(C)(C)[CH-]C(=O)Nc1cccc(C2CC2)c1", "atom": "C", "deprotonation_enthalpy_kcal_per_mol": 364.6}

### CC(C)(C)CC(=O)Nc1cccc(CN)c1

{"ion_formed": "CC(C)(C)CC(=O)[N-]c1cccc(CN)c1", "atom": "N", "deprotonation_enthalpy_kcal_per_mol": 345.1}
{"ion_formed": "CC(C)(C)[CH-]C(=O)Nc1cccc(CN)c1", "atom": "C", "deprotonation_enthalpy_kcal_per_mol": 362.9}
{"ion_formed": "CC(C)(C)CC(=O)Nc1cccc(C[NH-])c1", "atom": "N", "deprotonation_enthalpy_kcal_per_mol": 385.1}

### CC(C)(C)CC(=O)Nc1cccc(CO)c1

{"ion_formed": "CC(C)(C)CC(=O)[N-]c1cccc(CO)c1", "atom": "N", "deprotonation_enthalpy_kcal_per_mol": 343.8}
{"ion_formed": "CC(C)(C)[CH-]C(=O)Nc1cccc(CO)c1", "atom": "C", "deprotonation_enthalpy_kcal_per_mol": 362.5}
{"ion_formed": "CC(C)(C)CC(=O)Nc1cccc(C[O-])c1", "atom": "O", "deprotonation_enthalpy_kcal_per_mol": 364.6}

### CC(C)(C)CC(=O)Nc1cccc(F)c1

{"ion_formed": "CC(C)(C)CC(=O)[N-]c1cccc(F)c1", "atom": "N", "deprotonation_enthalpy_kcal_per_mol": 342.9}
{"ion_formed": "CC(C)(C)[CH-]C(=O)Nc1cccc(F)c1", "atom": "C", "deprotonation_enthalpy_kcal_per_mol": 361.1}

### CC(C)(C)CC(=O)Nc1cccc(N)c1

{"ion_formed": "CC(C)(C)CC(=O)[N-]c1cccc(N)c1", "atom": "N", "deprotonation_enthalpy_kcal_per_mol": 348.3}
{"ion_formed": "CC(C)(C)CC(=O)Nc1cccc([NH-])c1", "atom": "N", "deprotonation_enthalpy_kcal_per_mol": 363.1}
{"ion_formed": "CC(C)(C)[CH-]C(=O)Nc1cccc(N)c1", "atom": "C", "deprotonation_enthalpy_kcal_per_mol": 365.2}